Calculated conformers (gas phase, atoms numbered as in the SMILES, hydrogens last, machine-learned potential, ±0.4 kJ/mol):

**C1CCc2nonc2CC1**

conformer	shape	relative energy (kJ/mol)
1	differs in other angles	0.0
2	differs in other angles	9.6

**C1CCc2nsnc2COC1**

conformer	shape	relative energy (kJ/mol)
1	differs in other angles	0.0
2	differs in other angles	11.0
3	differs in other angles	18.2

**C1CCc2sc(OCC3CCSCC3)nc2C1**

conformer	shape	relative energy (kJ/mol)
1	S5-C6-O7-C8 -178°; C6-O7-C8-C9 80°; O7-C8-C9-C10 58°; C8 on C9 equatorial	0.0
2	S5-C6-O7-C8 -179°; C6-O7-C8-C9 179°; O7-C8-C9-C10 174°; C8 on C9 equatorial	0.6
3	S5-C6-O7-C8 -179°; C6-O7-C8-C9 180°; O7-C8-C9-C10 -63°; C8 on C9 equatorial	1.8
4	S5-C6-O7-C8 179°; C6-O7-C8-C9 -104°; O7-C8-C9-C10 -62°; C8 on C9 equatorial	5.1
5	S5-C6-O7-C8 -178°; C6-O7-C8-C9 174°; O7-C8-C9-C10 174°; C8 on C9 axial	7.0

**C1CN[C@@H](C[C@@H]2CCC[C@@]34NCCC[C@@H]3CNC[C@H]4N2)C1**

conformer	shape	relative energy (kJ/mol)
1	N3-C4-C5-C6 177°; C4-C5-C6-C7 -179°; C9 on C10 axial; C19 on C10 equatorial; C16 on C15 axial; C9 on C10 equatorial; N11 on C10 axial; C14 on C15 equatorial; N20 on C19 axial	0.0
2	N3-C4-C5-C6 -61°; C4-C5-C6-C7 -78°; C9 on C10 axial; C19 on C10 equatorial; C16 on C15 axial; C9 on C10 equatorial; N11 on C10 axial; C14 on C15 equatorial; N20 on C19 axial	2.3
3	N3-C4-C5-C6 -75°; C4-C5-C6-C7 -172°; hydrogen bond N20-H···N3 2.10 Å	5.2
4	N3-C4-C5-C6 -66°; C4-C5-C6-C7 -164°; hydrogen bond N20-H···N3 2.12 Å	7.1
5	N3-C4-C5-C6 -162°; C4-C5-C6-C7 -79°; C9 on C10 axial; C19 on C10 equatorial; C16 on C15 axial; C9 on C10 equatorial; N11 on C10 axial; C14 on C15 equatorial; N20 on C19 axial	10.2